**Calculated isomers (isolated molecules, 298.15 K, ±1 kJ/mol)**

C6H6F3NO3

isomer	ΔH relative to the lowest isomer listed (kJ/mol)
C=C[C@@H](O/C=C/C(F)(F)F)[N+](=O)[O-]	0.0
C=C[C@@H](O/C=C\C(F)(F)F)[N+](=O)[O-]	11.8

C9H19N5O5S3

isomer	ΔH relative to the lowest isomer listed (kJ/mol)
N[C@@H]1C[C@H](S(N)(=O)=O)S[C@H](NS(=O)(=O)C2(N)CCC2)N1C=O	0.0
N[C@@H]1C[C@@H](S(N)(=O)=O)S[C@H](NS(=O)(=O)C2(N)CCC2)N1C=O	7.7
N[C@@H]1C[C@@H](S(N)(=O)=O)S[C@@H](NS(=O)(=O)C2(N)CCC2)N1C=O	12.5
N[C@@H]1C[C@H](S(N)(=O)=O)S[C@@H](NS(=O)(=O)C2(N)CCC2)N1C=O	15.0

C7H12BNO2

isomer	ΔH relative to the lowest isomer listed (kJ/mol)
CC#C/C=C\N(C)CB(O)O	0.0
CC#C/C=C/N(C)CB(O)O	1.8